Calculated enthalpies of isomers (gas phase, 298.15 K)

C9H11F3N2O4S (±3 kJ/mol)

isomer	ΔH relative to the lowest isomer listed (kJ/mol)
COC(=O)[C@](O)(c1nscc1OC(F)(F)F)N(C)C	7
O=S(=O)(NCCO)c1cnccc1[C@H](O)C(F)(F)F	0
CCOCc1cc(OC(F)(F)F)nc(S(C)(=O)=O)n1	12

C8H8O4 (±0.9 kJ/mol)

isomer	ΔH relative to the lowest isomer listed (kJ/mol)
O=C(/C=C(/O)c1ccco1)CO	42
O=C(/C=C(\O)c1ccco1)CO	0

C14H15NOS (±1.1 kJ/mol)

isomer	ΔH relative to the lowest isomer listed (kJ/mol)
C=C[C@H](CC#N)S/C=C\c1ccc(OC)cc1	3
C=C[C@H](CC#N)S/C=C/c1ccc(OC)cc1	0

C5H6F2O (±0.8 kJ/mol)

isomer	ΔH relative to the lowest isomer listed (kJ/mol)
C=C[C@H]1O[C@@H]1C(F)F	0
C=C[C@H]1O[C@H]1C(F)F	0

C5H5ClO2 (±0.8 kJ/mol)

isomer	ΔH relative to the lowest isomer listed (kJ/mol)
O=C(O)/C=C/C=C/Cl	0
O=C(O)/C=C\C=C\Cl	6
O=C(O)/C=C\C=C/Cl	4
O=C(O)/C=C/C=C\Cl	1

C6H9NO3 (±0.8 kJ/mol)

isomer	ΔH relative to the lowest isomer listed (kJ/mol)
CO/C=C/C=N/OC(C)=O	3
CO/C=C\C=N/OC(C)=O	10
CO/C=C/C=N\OC(C)=O	0
CO/C=C\C=N\OC(C)=O	11

C13H20N4 (±3 kJ/mol)

isomer	ΔH relative to the lowest isomer listed (kJ/mol)
N[C@H]1CCCCN(/C=C/c2cccnn2)CC1	29
C[C@H]1CNCC[C@@H]1Cc1nnnc2c1CCC2	0

C9H11NO3 (±1 kJ/mol)

isomer	ΔH relative to the lowest isomer listed (kJ/mol)
C=C/C=C(\C(=O)C1CCC1)[N+](=O)[O-]	0
C=C/C=C(/C(=O)C1CCC1)[N+](=O)[O-]	0